# Heats of reaction, computed (isolated molecules, 298.15 K, machine-learned potential, ±0.8 kcal/mol)

reaction	type	reaction enthalpy (kcal/mol)	Gibbs energy of reaction (kcal/mol)
CCC1CCC(=O)C(C(=O)OC)C1 + chlorine, ClCl -> CCC1(Cl)CCC(=O)C(C(=O)OC)C1 + hydrogen chloride, Cl	chlorination of a saturated carbon	-33.8	-32.6
CCC1CCC(=O)C(C(=O)OC)C1 + methylamine, CN -> CCC1CCC(=NC)C(C(=O)OC)C1 + water, O	imine formation with methylamine	-0.7	0.5
CC(=O)Oc1ccc2cc(N(C)C)oc2c1 + chlorine, ClCl -> CC(=O)Oc1cc2oc(N(C)C)cc2cc1Cl + hydrogen chloride, Cl	chlorination of the aromatic ring	-28.4	-27.6
CC(=O)Oc1ccc2cc(N(C)C)oc2c1 + methane, C -> ethane, CC + CN(C)c1cc2ccc(OC=O)cc2o1	exchange of groups with methane	10.0	9.8
Cc1ccc(C2CC2O)cc1 + chlorine, ClCl -> Cc1ccc(C2(Cl)CC2O)cc1 + hydrogen chloride, Cl	chlorination of a saturated carbon	-28.3	-27.9
Cc1ccc(C2CC2O)cc1 + hydrogen, [H][H] -> Cc1ccc(CCCO)cc1	opening of the three-membered ring with hydrogen	-35.1	-27.2